**Geometry and vibrations of NC[C@@]1(S)[C@@H](Br)[C@H]1OCCS(=O)(=O)CCCO, C9H18BrNO4S2 (computed, isolated molecules, Å, at the energy minimum)**

Vibrational wavenumbers, cm⁻¹: 31, 42, 47, 62, 71, 83, 97, 106, 118, 144, 153, 178, 216, 220, 226, 237, 245, 260, 274, 295, 307, 321, 354, 376, 395, 475, 484, 505, 521, 552, 600, 660, 678, 704, 744, 816, 828, 838, 865, 890, 895, 920, 926, 980, 990, 1028, 1042, 1049, 1072, 1077, 1100, 1106, 1125, 1135, 1157, 1168, 1174, 1215, 1217, 1221, 1260, 1274, 1295, 1305, 1329, 1334, 1363, 1378, 1386, 1390, 1393, 1406, 1424, 1437, 1449, 1469, 1478, 1489, 1517, 1525, 1656, 2682, 3011, 3034, 3041, 3042, 3065, 3071, 3074, 3087, 3116, 3132, 3134, 3137, 3142, 3202, 3501, 3596, 3837
Zero-point energy: 175.9 kcal/mol
Entropy at 298.15 K (vibrations below 60 cm^-1 counted as 60): 622.1 J/(mol K)
Rotational constants (GHz): 0.402, 0.227, 0.195

35
NC[C@@]1(S)[C@@H](Br)[C@H]1OCCS(=O)(=O)CCCO C9H18BrNO4S2
C 1.41 -0.51 1.71
C -0.95 2.00 0.99
H -1.05 -0.91 -3.60
C 0.15 2.01 2.02
C -2.83 -0.76 -0.53
O 1.42 -2.49 -0.56
C 2.62 -1.28 1.19
H -0.27 0.97 -2.16
H 3.46 -2.09 -0.62
H -0.56 2.30 0.02
O 2.69 1.64 2.41
H 1.27 -0.65 2.78
O 1.82 1.51 0.08
Br -1.96 -2.29 0.18
H 2.70 -2.21 1.76
H 1.59 -3.34 -0.15
H -3.31 1.31 0.10
H -1.73 2.71 1.29
S 1.66 1.23 1.49
H 2.36 -0.74 -0.89
H 0.47 3.04 2.23
H 0.49 -0.79 1.19
S -3.18 0.78 -2.77
C 2.52 -1.63 -0.29
H -0.09 -0.26 -0.93
H -0.16 1.55 2.96
C -2.12 0.20 -1.45
H -2.61 1.99 -2.91
H 3.53 -0.72 1.38
O -1.49 0.69 0.92
C -2.49 0.61 -0.03
H -0.46 -1.92 -2.44
N -0.39 -0.99 -2.83
C -0.65 0.01 -1.82
H -3.87 -0.97 -0.73